# Computed conformers (gas phase, atoms numbered as in the SMILES, hydrogens last, machine-learned potential, ±0.1 kcal/mol)

## CP(C)(=O)c1ccccn1

| conformer | shape | relative energy (kcal/mol) |
| --- | --- | --- |
| 1 | C1-P2-C5-C6 125° | 0.00 |
| 2 | C1-P2-C5-C6 -55° | 7.49 |

## CP(C)(=O)c1ncccc1CN

| conformer | shape | relative energy (kcal/mol) |
| --- | --- | --- |
| 1 | C1-P2-C5-N6 55°; C9-C10-C11-N12 108°; C10-C11-N12-H24 88°; hydrogen bond N12-H···O4 2.10 Å | 0.00 |
| 2 | C1-P2-C5-N6 39°; C9-C10-C11-N12 -99°; C10-C11-N12-H24 164°; hydrogen bond N12-H···O4 2.13 Å | 0.14 |
| 3 | C1-P2-C5-N6 53°; C9-C10-C11-N12 7°; C10-C11-N12-H24 -165° | 1.66 |
| 4 | C1-P2-C5-N6 -55°; C9-C10-C11-N12 -2°; C10-C11-N12-H24 61° | 3.06 |

## CP(C)c1cccnc1CC(=O)O

| conformer | shape | relative energy (kcal/mol) |
| --- | --- | --- |
| 1 | C1-P2-C4-C5 6°; N8-C9-C10-C11 -63°; C9-C10-C11-O12 -130°; C10-C11-O13-H25 -9°; hydrogen bond O13-H···N8 1.89 Å | 0.00 |
| 2 | C1-P2-C4-C5 60°; N8-C9-C10-C11 -110°; C9-C10-C11-O12 -4°; C10-C11-O13-H25 180° | 0.90 |
| 3 | C1-P2-C4-C5 108°; N8-C9-C10-C11 36°; C9-C10-C11-O12 152°; C10-C11-O13-H25 7°; hydrogen bond O13-H···N8 1.74 Å | 0.96 |
| 4 | C1-P2-C4-C5 52°; N8-C9-C10-C11 -52°; C9-C10-C11-O12 -140°; C10-C11-O13-H25 -8°; hydrogen bond O13-H···N8 1.80 Å | 1.88 |
| 5 | C1-P2-C4-C5 51°; N8-C9-C10-C11 0°; C9-C10-C11-O12 180°; C10-C11-O13-H25 0°; hydrogen bond O13-H···N8 1.69 Å | 2.69 |

## CP(C)c1cccnc1F

| conformer | shape | relative energy (kcal/mol) |
| --- | --- | --- |
| 1 | C1-P2-C4-C5 -128° | 0.00 |
| 2 | C1-P2-C4-C5 -117° | 0.01 |
| 3 | C1-P2-C4-C5 -51° | 2.04 |

## CP(C)c1cccnc1OC(F)(F)F

| conformer | shape | relative energy (kcal/mol) |
| --- | --- | --- |
| 1 | C1-P2-C4-C5 -114°; N8-C9-O10-C11 -2°; C9-O10-C11-F12 -61° | 0.00 |
| 2 | C1-P2-C4-C5 -128°; N8-C9-O10-C11 0°; C9-O10-C11-F12 180° | 0.36 |
| 3 | C1-P2-C4-C5 -47°; N8-C9-O10-C11 -1°; C9-O10-C11-F12 -62° | 2.43 |

## CP(C)c1ncccc1-c1ccc(Cl)cc1

| conformer | shape | relative energy (kcal/mol) |
| --- | --- | --- |
| 1 | C1-P2-C4-N5 119°; C8-C9-C10-C11 -55° | 0.00 |
| 2 | C1-P2-C4-N5 51°; C8-C9-C10-C11 -90° | 1.89 |